Computed geometry and vibrations (gas phase, Å, at the energy minimum):

**CC(C)(C)[C@]1(F)C[C@H](B(O)O)C[C@H]1C(=O)O, C10H18BFO4**

34
CC(C)(C)[C@]1(F)C[C@H](B(O)O)C[C@H]1C(=O)O
H 2.724 -1.446 -0.109
C -0.097 -2.326 1.692
H -1.708 -0.510 -0.180
B -2.632 2.022 -0.705
C 0.964 0.621 -0.688
H -4.227 1.471 -1.655
H -1.580 0.134 1.458
C 2.148 -1.890 0.703
C -1.162 0.188 0.455
H 0.161 -1.838 2.631
H -1.177 -2.276 1.560
H -0.866 -2.264 -0.957
H 2.523 3.135 0.533
O -3.116 3.298 -0.619
H 1.412 -0.060 -1.406
H 2.493 -1.446 1.635
O -3.408 1.092 -1.329
C 0.644 -1.682 0.518
H 0.182 -3.377 1.766
H 2.362 -2.959 0.730
C 0.203 -2.367 -0.776
O 3.258 1.122 -0.163
F 0.829 0.370 1.687
H 0.140 2.372 -1.731
H 0.421 -3.432 -0.700
H -2.518 3.893 -0.168
H 0.737 -1.990 -1.648
C -1.218 1.582 -0.172
C -0.191 1.425 -1.308
C 0.322 -0.178 0.490
O 1.722 2.701 0.213
H -0.820 2.306 0.544
C 2.108 1.473 -0.191
H -0.635 0.833 -2.111

Frequencies (harmonic, cm-1): 21, 50, 62, 67, 79, 118, 167, 180, 206, 215, 247, 249, 266, 300, 306, 321, 348, 362, 391, 406, 452, 471, 484, 514, 539, 561, 584, 596, 607, 646, 685, 748, 811, 829, 836, 863, 907, 947, 955, 956, 966, 976, 1004, 1016, 1032, 1033, 1039, 1061, 1095, 1109, 1146, 1162, 1214, 1232, 1259, 1267, 1273, 1289, 1301, 1315, 1334, 1352, 1363, 1385, 1403, 1410, 1416, 1436, 1440, 1477, 1489, 1492, 1496, 1501, 1514, 1517, 1529, 1811, 3036, 3038, 3039, 3042, 3051, 3072, 3107, 3109, 3115, 3116, 3117, 3127, 3128, 3130, 3135, 3772, 3857, 3890
Zero-point energy: 179.2 kcal/mol
Entropy at 298.15 K (vibrations below 60 cm^-1 counted as 60): 546.6 J/(mol K)
Rotational constants (GHz): 0.712, 0.409, 0.308

**CC(C)(C)[C@]1(F)C[C@H](B(O)O)C[C@@H]1C(=O)O, C10H18BFO4**

34
CC(C)(C)[C@]1(F)C[C@H](B(O)O)C[C@@H]1C(=O)O
C -2.218 0.204 0.230
C -0.414 0.993 1.751
C 2.088 -1.678 -1.058
H 1.108 -1.641 2.259
H 2.239 0.963 -0.176
H 1.511 -2.529 -1.411
H 3.332 -0.134 0.657
H -1.239 2.869 -0.191
H 2.004 0.592 1.536
H -3.162 1.491 -3.256
C -0.008 -0.694 -0.132
C 1.455 -1.049 0.188
H 0.239 1.522 3.416
C -1.789 0.542 -1.231
H -2.259 -0.189 -1.890
F -0.629 -1.901 -0.524
H -2.905 -0.638 0.233
O -0.055 0.696 3.010
C -0.939 -0.197 0.998
H 3.093 -2.022 -0.813
H -1.111 -1.004 1.704
C -0.265 0.291 -1.260
O -2.896 2.287 -2.799
O -0.341 2.121 1.321
C 1.501 -2.063 1.333
H -2.717 1.037 0.722
H 0.287 1.210 -1.060
O -1.752 3.104 -0.975
H 0.074 -0.108 -2.214
C 2.289 0.175 0.573
H 0.930 -2.957 1.087
H 2.534 -2.358 1.515
B -2.159 2.021 -1.679
H 2.174 -0.954 -1.868

Frequencies (harmonic, cm-1): 47, 60, 80, 97, 118, 134, 174, 205, 224, 233, 251, 266, 275, 281, 312, 332, 345, 347, 374, 385, 416, 484, 493, 532, 544, 566, 636, 650, 675, 686, 756, 767, 788, 819, 837, 870, 907, 952, 955, 959, 966, 1005, 1014, 1017, 1030, 1048, 1050, 1080, 1106, 1122, 1156, 1177, 1204, 1220, 1246, 1264, 1273, 1284, 1296, 1309, 1328, 1335, 1365, 1393, 1402, 1407, 1429, 1436, 1458, 1485, 1491, 1494, 1500, 1504, 1515, 1522, 1532, 1785, 3038, 3041, 3048, 3048, 3071, 3073, 3110, 3112, 3118, 3120, 3128, 3130, 3131, 3136, 3142, 3734, 3753, 3905
Zero-point energy: 180.0 kcal/mol
Entropy at 298.15 K (vibrations below 60 cm^-1 counted as 60): 531.9 J/(mol K)
Rotational constants (GHz): 0.779, 0.413, 0.342

**CC(C)(C)[C@]1(F)C[C@@H](B(O)O)C[C@H]1C(=O)O, C10H18BFO4**

34
CC(C)(C)[C@]1(F)C[C@@H](B(O)O)C[C@H]1C(=O)O
H 0.431 -2.091 -1.374
H 2.158 0.222 2.303
H -0.681 -1.668 -4.964
C 0.971 2.376 1.069
H 1.077 3.010 1.949
C 0.320 1.051 1.473
H 0.370 2.916 0.338
C -0.542 -1.714 -1.057
C -0.929 -0.441 -1.834
H 1.172 1.138 3.441
H 1.962 2.213 0.648
C -0.303 0.723 -1.033
H -2.019 -0.353 -1.771
H -1.263 -2.519 -1.179
C -0.461 -1.219 0.393
F 1.635 -0.208 -0.069
H 0.211 0.481 -4.887
C 1.135 0.433 2.611
H 0.501 1.219 -1.573
O 1.400 -2.555 1.214
H 1.806 -1.906 0.624
C 0.093 -2.265 1.338
O 0.030 0.571 -3.950
H -1.054 2.071 2.771
H -1.046 1.481 -0.796
H -1.758 1.691 1.204
C -1.098 1.316 1.986
O -0.900 -1.653 -4.031
B -0.574 -0.506 -3.364
H -1.543 0.419 2.416
H -1.472 -1.005 0.739
H 0.688 -0.487 2.986
O -0.594 -2.859 2.124
C 0.276 0.119 0.251

Frequencies (harmonic, cm-1): 8, 25, 66, 78, 96, 121, 169, 205, 227, 238, 257, 272, 285, 290, 309, 325, 350, 373, 379, 392, 416, 454, 462, 480, 520, 557, 579, 615, 648, 654, 695, 734, 776, 803, 829, 856, 934, 954, 954, 956, 957, 966, 995, 1001, 1027, 1041, 1044, 1063, 1095, 1120, 1125, 1185, 1215, 1246, 1264, 1269, 1278, 1289, 1306, 1314, 1337, 1355, 1369, 1390, 1398, 1405, 1408, 1417, 1436, 1484, 1495, 1498, 1499, 1507, 1516, 1520, 1532, 1827, 3012, 3036, 3039, 3044, 3056, 3082, 3094, 3110, 3113, 3117, 3118, 3123, 3127, 3131, 3135, 3732, 3868, 3873
Zero-point energy: 179.2 kcal/mol
Entropy at 298.15 K (vibrations below 60 cm^-1 counted as 60): 540.6 J/(mol K)
Rotational constants (GHz): 0.731, 0.395, 0.308

**CC(C)(C)[C@]1(F)C[C@@H](B(O)O)C[C@@H]1C(=O)O, C10H18BFO4**

34
CC(C)(C)[C@]1(F)C[C@@H](B(O)O)C[C@@H]1C(=O)O
H 0.983 -1.912 -2.035
C 1.188 -1.572 -1.023
H -0.685 1.279 2.675
C -0.551 1.550 0.519
H -1.798 2.994 -0.448
H 1.841 0.548 -0.859
H -2.177 0.882 1.808
C -1.325 1.560 1.840
H -0.360 -3.055 -0.508
C 0.575 2.586 0.589
O -3.171 -1.063 -0.088
H 0.385 0.289 -1.821
H -1.257 -1.216 1.320
O 3.240 -1.545 0.544
C 0.931 -0.045 -0.941
F 0.936 -0.060 1.406
C -0.837 -1.086 0.327
H 0.622 -2.563 0.863
H 1.088 2.680 -0.368
H 2.650 -0.989 1.060
H -3.819 -1.077 -0.805
H 0.152 3.559 0.836
H -1.707 2.564 2.027
C 0.149 -2.209 -0.052
B 2.661 -1.968 -0.618
H -1.037 1.891 -1.590
C -1.957 -1.054 -0.679
O -1.825 -1.059 -1.876
O 3.390 -2.773 -1.442
H 4.260 -2.950 -1.075
H -2.414 1.363 -0.618
C 0.066 0.160 0.290
C -1.503 1.957 -0.608
H 1.307 2.329 1.352

Frequencies (harmonic, cm-1): 40, 47, 70, 79, 100, 128, 149, 191, 234, 244, 248, 268, 273, 294, 310, 336, 343, 349, 376, 386, 411, 475, 488, 514, 575, 590, 628, 638, 676, 690, 699, 750, 796, 824, 836, 859, 899, 939, 954, 959, 966, 984, 1016, 1024, 1040, 1043, 1053, 1069, 1091, 1102, 1152, 1171, 1187, 1219, 1256, 1261, 1269, 1282, 1290, 1307, 1321, 1334, 1372, 1395, 1403, 1408, 1423, 1436, 1447, 1482, 1492, 1494, 1500, 1504, 1515, 1521, 1532, 1809, 3037, 3041, 3048, 3067, 3074, 3096, 3108, 3112, 3118, 3120, 3126, 3129, 3131, 3133, 3142, 3756, 3814, 3846
Zero-point energy: 179.7 kcal/mol
Entropy at 298.15 K (vibrations below 60 cm^-1 counted as 60): 538.0 J/(mol K)
Rotational constants (GHz): 0.759, 0.424, 0.330